# Deprotonation enthalpies, calculated (isolated molecules, 298.15 K, ±0.5 kcal/mol)

## C=CC1CCC(C(=O)O)CC1

ion formed: atom; deprotonation enthalpy (kcal/mol)
C=CC1CCC(C(=O)[O-])CC1: O; 342.6
C=CC1CC[C-](C(=O)O)CC1: C; 366.7

## C=CC1CCC(CO)CC1

C=CC1CCC(C[O-])CC1: O; 373.1

## C=CC1CCC(NC(C)=O)CC1

C=CC1CCC([N-]C(C)=O)CC1: N; 357.2
C=CC1CCC(NC([CH2-])=O)CC1: C; 375.4